Calculated vibrations (gas phase, harmonic):

**CC(C)(C)[C@@H]1COC(=O)[C@@H]1Oc1ccccc1, C14H18O3**

Frequencies (harmonic, cm-1): 27, 54, 63, 79, 110, 157, 188, 198, 226, 234, 259, 273, 286, 308, 318, 346, 378, 419, 420, 448, 508, 512, 550, 560, 621, 673, 703, 705, 736, 767, 804, 841, 847, 895, 907, 918, 948, 956, 963, 982, 1000, 1007, 1014, 1023, 1038, 1048, 1056, 1066, 1101, 1112, 1150, 1171, 1198, 1208, 1228, 1256, 1262, 1266, 1280, 1306, 1323, 1349, 1361, 1367, 1380, 1402, 1403, 1418, 1432, 1489, 1492, 1493, 1498, 1513, 1516, 1526, 1531, 1533, 1640, 1649, 1843, 3010, 3024, 3026, 3038, 3084, 3096, 3098, 3100, 3103, 3108, 3112, 3148, 3149, 3185, 3192, 3202, 3211, 3219
Zero-point energy: 779.0 kJ/mol
Entropy at 298.15 K (vibrations below 60 cm^-1 counted as 60): 525.6 J/(mol K)
Rotational constants (GHz): 0.748, 0.338, 0.264

**C[Si](C)(C)c1ccc(Cl)c(O)c1, C9H13ClOSi**

Frequencies (harmonic, cm-1): 17, 59, 100, 142, 156, 171, 180, 184, 191, 198, 239, 247, 276, 316, 322, 435, 437, 454, 548, 577, 594, 640, 677, 703, 703, 714, 726, 770, 773, 817, 861, 864, 865, 903, 932, 962, 1060, 1126, 1173, 1224, 1268, 1288, 1289, 1296, 1322, 1330, 1457, 1457, 1459, 1461, 1470, 1471, 1478, 1519, 1612, 1638, 3027, 3027, 3028, 3109, 3110, 3111, 3113, 3114, 3115, 3167, 3184, 3205, 3772
Zero-point energy: 515.8 kJ/mol
Entropy at 298.15 K (vibrations below 60 cm^-1 counted as 60): 495.7 J/(mol K)
Rotational constants (GHz): 1.549, 0.351, 0.315

**CCO/C(=C(/NC)c1cn[nH]n1)[C@@H]1CC[C@H](CN)OC1, C13H23N5O2**

Frequencies (harmonic, cm-1): 32, 36, 49, 57, 65, 70, 85, 110, 125, 154, 169, 183, 204, 214, 226, 242, 251, 269, 289, 300, 313, 325, 350, 412, 424, 437, 490, 493, 515, 590, 611, 639, 704, 714, 716, 762, 805, 816, 819, 851, 872, 886, 889, 905, 946, 947, 982, 993, 1000, 1016, 1029, 1039, 1075, 1086, 1095, 1097, 1132, 1143, 1145, 1158, 1159, 1183, 1184, 1187, 1206, 1225, 1235, 1244, 1265, 1279, 1306, 1308, 1315, 1322, 1338, 1354, 1376, 1380, 1384, 1392, 1402, 1406, 1417, 1433, 1434, 1456, 1483, 1485, 1491, 1497, 1501, 1504, 1507, 1517, 1525, 1527, 1537, 1544, 1661, 1716, 2996, 3000, 3004, 3032, 3036, 3039, 3048, 3049, 3071, 3073, 3083, 3087, 3088, 3098, 3104, 3127, 3130, 3131, 3302, 3507, 3535, 3594, 3684
Zero-point energy: 980.1 kJ/mol
Entropy at 298.15 K (vibrations below 60 cm^-1 counted as 60): 623.1 J/(mol K)
Rotational constants (GHz): 0.638, 0.185, 0.158

**CCO/C(=C(\NC)c1cn[nH]n1)[C@@H]1CC[C@H](CN)OC1, C13H23N5O2**

Frequencies (harmonic, cm-1): 26, 40, 53, 59, 60, 65, 93, 112, 128, 142, 146, 176, 196, 211, 223, 235, 246, 259, 281, 298, 312, 333, 370, 404, 434, 451, 479, 522, 529, 540, 573, 626, 686, 696, 715, 746, 778, 814, 822, 850, 874, 886, 888, 903, 946, 965, 982, 995, 1010, 1027, 1046, 1054, 1084, 1094, 1111, 1125, 1130, 1145, 1153, 1163, 1165, 1188, 1192, 1198, 1215, 1220, 1242, 1246, 1249, 1285, 1303, 1307, 1312, 1326, 1340, 1356, 1363, 1379, 1383, 1399, 1402, 1407, 1419, 1434, 1451, 1466, 1488, 1489, 1492, 1496, 1502, 1505, 1508, 1510, 1520, 1539, 1547, 1560, 1652, 1704, 2979, 2993, 3002, 3012, 3024, 3030, 3045, 3046, 3070, 3072, 3073, 3079, 3098, 3104, 3127, 3129, 3131, 3143, 3277, 3508, 3586, 3594, 3681
Zero-point energy: 980.2 kJ/mol
Entropy at 298.15 K (vibrations below 60 cm^-1 counted as 60): 627.7 J/(mol K)
Rotational constants (GHz): 0.406, 0.226, 0.166

**C=C[C@@H](CC#N)S/C=C\N, C7H10N2S**

Frequencies (harmonic, cm-1): 52, 72, 78, 104, 128, 170, 216, 277, 302, 328, 374, 380, 409, 471, 571, 597, 611, 709, 724, 744, 798, 851, 927, 948, 969, 987, 1022, 1042, 1087, 1150, 1159, 1214, 1258, 1280, 1313, 1325, 1363, 1384, 1464, 1473, 1625, 1685, 1692, 2295, 3056, 3073, 3107, 3145, 3158, 3175, 3202, 3241, 3560, 3708
Zero-point energy: 419.0 kJ/mol
Entropy at 298.15 K (vibrations below 60 cm^-1 counted as 60): 444.0 J/(mol K)
Rotational constants (GHz): 1.577, 0.899, 0.657

**CCO[C@@]12CC[C@@H](P(C)C)[C@@H]1OCSC2, C11H21O2PS**

Frequencies (harmonic, cm-1): 34, 44, 60, 100, 111, 132, 156, 181, 192, 202, 220, 225, 239, 258, 282, 291, 321, 335, 348, 396, 418, 461, 502, 513, 614, 631, 691, 714, 729, 773, 782, 809, 828, 830, 863, 865, 884, 907, 933, 952, 970, 980, 993, 1018, 1032, 1072, 1092, 1104, 1120, 1139, 1152, 1164, 1188, 1192, 1219, 1251, 1277, 1284, 1293, 1299, 1315, 1316, 1330, 1335, 1342, 1349, 1370, 1398, 1404, 1433, 1465, 1467, 1472, 1476, 1481, 1482, 1492, 1500, 1505, 1509, 1531, 2995, 3003, 3006, 3021, 3026, 3039, 3042, 3046, 3048, 3049, 3061, 3107, 3109, 3111, 3112, 3115, 3127, 3129, 3135, 3136, 3143
Zero-point energy: 814.6 kJ/mol
Entropy at 298.15 K (vibrations below 60 cm^-1 counted as 60): 546.4 J/(mol K)
Rotational constants (GHz): 0.782, 0.319, 0.262